Electron affinities of radicals, computed (gas phase, 298.15 K, from a machine-learned potential, ±0.5 kcal/mol)

| radical | anion | electron affinity (kcal/mol) |
| --- | --- | --- |
| [CH2]S(=O)(=O)c1cncc(CCCC2Cc3cnncc32)c1CN | [CH2-]S(=O)(=O)c1cncc(CCCC2Cc3cnncc32)c1CN | 63.9 |
| CS(=O)(=O)c1cncc(CCCC2Cc3cnncc32)c1C[NH] | CS(=O)(=O)c1cncc(CCCC2Cc3cnncc32)c1C[NH-] | 51.1 |
| NCC[N]C(=O)OCCO | NCC[N-]C(=O)OCCO | 71.9 |
| NCCNC(=O)OCC[O] | NCCNC(=O)OCC[O-] | 70.0 |
| COc1cc([S])cc(C(C)C)c1 | COc1cc([S-])cc(C(C)C)c1 | 54.5 |
| [CH2]C(=O)Oc1ccc2cc(Cl)oc2c1 | [CH2-]C(=O)Oc1ccc2cc(Cl)oc2c1 | 53.6 |
| [NH]C(=O)c1ccc([N+](=O)[O-])cn1 | [NH-]C(=O)c1ccc([N+](=O)[O-])cn1 | 79.9 |
| [CH2]C(=O)NC=CCS(C)(=O)=O | [CH2-]C(=O)NC=CCS(C)(=O)=O | 51.4 |
| CC(=O)[N]C=CCS(C)(=O)=O | CC(=O)[N-]C=CCS(C)(=O)=O | 73.4 |
| CC(=O)NC=C[CH]S(C)(=O)=O | CC(=O)NC=C[CH-]S(C)(=O)=O | 47.5 |
| [CH2]S(=O)(=O)CC=CNC(C)=O | [CH2-]S(=O)(=O)CC=CNC(C)=O | 62.2 |
| [NH]CC1C=CC(c2ccc(C(F)(F)F)cc2)C=C1 | [NH-]CC1C=CC(c2ccc(C(F)(F)F)cc2)C=C1 | 31.9 |